Reaction energies, computed (isolated molecules, 298.15 K, from a machine-learned potential, ±0.7 kcal/mol):

{"reaction": "CC(C)(C)c1ccc(S)cn1 + ClCl -> CC(C)(C)c1cc(Cl)c(S)cn1 + Cl", "reaction_enthalpy_kcal_per_mol": -29.9, "delta_g_kcal_per_mol": -28.9}
{"reaction": "CC(C)(C)c1ccc(S)cn1 + O[N+](=O)[O-] -> CC(C)(C)c1ccc(S)c([N+](=O)[O-])n1 + O", "reaction_enthalpy_kcal_per_mol": -28.0, "delta_g_kcal_per_mol": -25.7}
{"reaction": "CC(C)(C)c1ccc(S)cn1 + ClCl -> CC(C)(CCl)c1ccc(S)cn1 + Cl", "reaction_enthalpy_kcal_per_mol": -29.3, "delta_g_kcal_per_mol": -28.6}
{"reaction": "CC(C)(C)c1ccc(S)cn1 + ClCl -> CC(C)(C)c1ncc(S)cc1Cl + Cl", "reaction_enthalpy_kcal_per_mol": -25.2, "delta_g_kcal_per_mol": -24.1}
{"reaction": "CC(C)(C)c1ccc(S)cn1 + O[N+](=O)[O-] -> CC(C)(C)c1ncc(S)cc1[N+](=O)[O-] + O", "reaction_enthalpy_kcal_per_mol": -22.0, "delta_g_kcal_per_mol": -20.1}
{"reaction": "CC(C)(C)c1ccc(S)cn1 + C -> CC + CC(C)c1ccc(S)cn1", "reaction_enthalpy_kcal_per_mol": 3.9, "delta_g_kcal_per_mol": 2.6}